Reaction enthalpies from bond strengths, computed (isolated molecules, 298.15 K, bond dissociation enthalpies in kJ/mol, ±2 kJ/mol)

C=C(C)C1=CCC1 + hydrogen chloride (Cl) → ClC1=CCC1 + propene (C=CC): ΔH 56.5 kJ/mol
  broken: C-C in C=C(C)C1=CCC1 489.1, Cl-H in hydrogen chloride (Cl) 431.1
  formed: C-Cl in ClC1=CCC1 413.3, C-H in propene (C=CC) 450.4

C=CC(CC(=O)O)CC(C=C)C(F)(F)F + hydrogen sulfide (S) → O=C(O)S + C=CC(C)CC(C=C)C(F)(F)F: ΔH 16.2 kJ/mol
  broken: C-C in C=CC(CC(=O)O)CC(C=C)C(F)(F)F 384.0, S-H in hydrogen sulfide (S) 380.5
  formed: C-S in O=C(O)S 326.6, C-H in C=CC(C)CC(C=C)C(F)(F)F 421.7